Electron affinities of radicals, computed (isolated molecules, 298.15 K, machine-learned potential, ±2 kJ/mol)

| radical | anion | electron affinity (kJ/mol) |
| --- | --- | --- |
| NCC([O])C(O)CCl | NCC([O-])C(O)CCl | 279.7 |
| NCC(O)C([O])CCl | NCC(O)C([O-])CCl | 286.8 |
| COC=CC(=O)[CH]CO | COC=CC(=O)[CH-]CO | 212.2 |
| COC=CC(=O)CC[O] | COC=CC(=O)CC[O-] | 235.0 |